Calculated forces (eV/Å, ±0.009) and positions (Å), distorted molecules. Atoms in the order of the SMILES, hydrogens last

# O=C(Br)CC(=O)c1cccs1

Energy above the relaxed shape: 0.235 eV

{"atoms": ["O", "C", "Br", "C", "C", "O", "C", "C", "C", "C", "S", "H", "H", "H", "H", "H"],
 "forces": [[0.764, 0.022, 0.701], [-0.386, 0.156, -0.314], [0.002, 0.0, 0.144], [-0.936, -1.747, -1.849], [-0.321, 0.423, 0.143], [0.616, 0.0, 1.235], [-0.116, 1.957, -1.467], [0.345, 0.053, 1.408], [-0.178, -1.828, -1.362], [-0.122, 1.126, -0.029], [-0.009, -0.322, 0.217], [0.092, -0.032, 0.087], [0.15, 0.172, 0.349], [-0.225, -0.049, -0.526], [0.194, 0.165, 0.938], [0.129, -0.097, 0.326]],
 "positions": [[-1.604, -2.161, -1.173], [-1.137, -2.081, -0.078], [-2.335, -2.042, 1.452], [0.335, -1.996, 0.342], [0.684, -0.777, 1.079], [1.093, -0.855, 2.206], [0.455, 0.48, 0.433], [0.061, 0.774, -0.882], [-0.003, 2.181, -1.144], [0.385, 2.89, -0.061], [0.788, 1.951, 1.286], [0.529, -2.856, 0.973], [0.868, -2.11, -0.614], [-0.139, -0.027, -1.56], [-0.281, 2.532, -2.153], [0.41, 3.971, -0.045]]}

# CO[C@H]1C[C@@H]1[C@H]1CO1

Energy above the relaxed shape: 0.840 eV

{"atoms": ["C", "O", "C", "C", "C", "C", "C", "O", "H", "H", "H", "H", "H", "H", "H", "H", "H", "H"],
 "forces": [[-0.018, -0.017, -0.012], [0.044, 0.005, 0.012], [-0.057, -0.046, -0.017], [0.011, -0.063, -0.049], [-0.207, -0.115, 0.568], [-1.655, -0.02, 1.607], [0.142, -1.917, 1.621], [1.762, 2.195, -4.088], [-0.006, 0.013, -0.005], [0.015, 0.007, -0.005], [0.005, -0.002, 0.013], [0.002, 0.026, 0.025], [0.008, 0.038, -0.011], [-0.014, 0.008, -0.011], [0.058, 0.086, 0.015], [-0.162, -0.18, 0.38], [0.014, -0.025, -0.051], [0.056, 0.008, 0.004]],
 "positions": [[-1.464, -1.828, -1.617], [-0.769, -0.6, -1.532], [-0.291, -0.381, -0.244], [1.001, -1.027, 0.17], [0.93, 0.455, -0.136], [1.065, 1.437, 0.974], [-0.021, 2.348, 1.329], [0.089, 1.14, 2.355], [-0.81, -2.667, -1.363], [-2.327, -1.839, -0.945], [-1.807, -1.931, -2.642], [-1.052, -0.271, 0.521], [1.104, -1.318, 1.204], [1.493, -1.653, -0.559], [1.361, 0.759, -1.079], [2.078, 1.737, 1.219], [0.199, 3.291, 1.812], [-0.943, 2.299, 0.762]]}

# [SiH3][SiH2]C[C@H]1CO1

Energy above the relaxed shape: 4.064 eV

{"atoms": ["Si", "Si", "C", "C", "C", "O", "H", "H", "H", "H", "H", "H", "H", "H", "H", "H"],
 "forces": [[-0.733, 1.892, -1.487], [-3.687, -0.874, -0.106], [-3.423, 1.848, -6.917], [-9.729, 2.978, 3.689], [-2.633, 2.66, -0.673], [0.553, -1.8, -2.546], [0.444, 0.013, 0.946], [-0.426, -0.631, 0.8], [0.922, -1.159, 0.136], [1.378, -0.874, 0.359], [2.041, 1.313, 0.002], [2.669, -2.366, 2.369], [0.897, 2.069, 2.039], [8.773, -3.205, -0.077], [2.277, -1.63, 0.843], [0.676, -0.231, 0.621]],
 "positions": [[0.093, 0.533, 2.496], [-0.071, -1.321, 1.152], [-0.449, -0.913, -0.599], [0.604, -0.021, -1.436], [0.218, 1.187, -2.081], [0.552, 1.43, -0.674], [-0.145, 0.025, 3.819], [1.32, 1.329, 2.05], [-1.073, 1.562, 2.232], [1.025, -2.175, 0.926], [-1.437, -2.289, 1.458], [-1.538, -0.157, -1.062], [-0.707, -1.891, -1.315], [1.416, -0.436, -1.321], [-0.914, 1.529, -2.34], [0.785, 1.671, -2.882]]}

# OC[C@H](O)[C@H](O)CF

Energy above the relaxed shape: 0.599 eV

{"atoms": ["O", "C", "C", "O", "C", "O", "C", "F", "H", "H", "H", "H", "H", "H", "H", "H", "H"],
 "forces": [[0.02, 0.004, 0.001], [0.005, 0.035, 0.01], [-0.013, -0.006, -0.074], [-0.008, 0.036, 0.039], [0.133, 0.018, 0.298], [2.529, 1.833, 3.553], [-0.014, 0.041, -0.007], [0.02, -0.018, -0.028], [-0.008, -0.013, 0.005], [-0.002, -0.001, 0.008], [0.003, -0.011, 0.0], [-0.006, 0.001, 0.003], [0.019, -0.019, 0.003], [-0.052, 0.02, -0.006], [-2.625, -1.923, -3.814], [0.005, 0.001, 0.006], [-0.006, 0.001, 0.002]],
 "positions": [[1.865, 0.597, -0.816], [0.6, 1.218, -0.987], [-0.321, 0.921, 0.189], [0.402, 1.051, 1.402], [-1.027, -0.434, 0.173], [-1.774, -0.567, 1.367], [-0.124, -1.65, 0.084], [0.468, -1.734, -1.185], [1.784, -0.309, -1.127], [0.133, 0.922, -1.928], [0.792, 2.289, -1.017], [-1.113, 1.672, 0.211], [1.317, 0.83, 1.186], [-1.731, -0.462, -0.66], [-1.117, -0.108, 2.2], [-0.717, -2.549, 0.226], [0.675, -1.611, 0.823]]}

# NC/C(=N\O)Oc1ccccc1

Energy above the relaxed shape: 0.288 eV

{"atoms": ["N", "C", "C", "N", "O", "O", "C", "C", "C", "C", "C", "C", "H", "H", "H", "H", "H", "H", "H", "H", "H", "H"],
 "forces": [[-0.01, 0.021, -0.001], [0.005, -0.012, -0.005], [-0.001, -0.01, -0.017], [-0.006, -0.007, -0.006], [0.031, -0.002, 0.003], [0.025, 0.055, -0.004], [0.252, 0.148, 0.077], [0.008, 0.009, -0.014], [-0.1, 0.155, -0.279], [0.056, 1.072, -1.315], [-3.18, -5.179, 3.465], [1.3, 1.099, -0.132], [0.007, -0.009, -0.001], [0.0, -0.01, 0.005], [-0.005, 0.003, 0.008], [0.001, -0.001, -0.002], [-0.019, 0.004, 0.002], [-0.006, -0.013, 0.01], [0.029, 0.032, -0.017], [0.055, -0.07, 0.142], [1.705, 2.786, -1.864], [-0.147, -0.074, -0.05]],
 "positions": [[-2.648, -1.064, -2.38], [-2.416, -1.289, -0.958], [-1.053, -0.875, -0.483], [0.057, -1.44, -0.757], [-0.185, -2.574, -1.573], [-1.062, 0.248, 0.277], [0.167, 0.722, 0.731], [0.701, 0.216, 1.906], [1.89, 0.75, 2.388], [2.528, 1.778, 1.7], [2.013, 2.337, 0.482], [0.786, 1.744, 0.032], [-1.941, -1.553, -2.913], [-2.556, -0.079, -2.595], [-3.156, -0.74, -0.382], [-2.542, -2.351, -0.755], [0.701, -2.925, -1.681], [0.189, -0.582, 2.423], [2.316, 0.365, 3.303], [3.45, 2.192, 2.08], [2.465, 3.074, -0.01], [0.337, 2.114, -0.878]]}

# CC[C@H](Cc1ccc(C)cc1)OC(C)=O

Energy above the relaxed shape: 2.983 eV

{"atoms": ["C", "C", "C", "C", "C", "C", "C", "C", "C", "C", "C", "O", "C", "C", "O", "H", "H", "H", "H", "H", "H", "H", "H", "H", "H", "H", "H", "H", "H", "H", "H", "H", "H"],
 "forces": [[0.006, 0.369, 3.966], [-0.214, 1.612, -1.411], [1.078, -3.44, -0.919], [-1.436, 3.054, -1.455], [-10.045, 0.394, 2.016], [1.833, 1.618, -2.389], [1.785, 0.433, -0.845], [-3.599, -0.842, -0.13], [3.661, 1.64, 0.753], [1.308, -2.286, 2.786], [10.011, 1.544, -3.783], [0.085, -0.005, 0.189], [0.477, -0.316, -1.047], [5.664, 5.04, 4.393], [-0.955, 0.044, 0.663], [0.027, -0.239, -0.346], [-0.029, 0.246, -0.525], [0.392, 0.399, -1.782], [-0.58, -0.44, 0.377], [0.133, -0.303, -0.275], [-0.584, 0.596, 0.43], [0.982, -0.31, 0.745], [0.18, -1.728, 0.563], [-1.115, -0.385, 0.423], [-0.186, -0.497, 1.284], [-0.745, 0.228, 0.044], [-0.471, -0.88, -0.314], [-0.733, 0.027, -1.551], [-2.415, 0.922, -0.447], [0.409, -2.159, 3.206], [-0.053, -0.402, 0.114], [-5.274, -1.817, -3.719], [0.404, -2.118, -1.015]],
 "positions": [[-1.29, 2.242, 2.049], [-1.37, 1.37, 0.868], [-0.906, 0.018, 1.123], [-0.854, -0.904, -0.167], [0.301, -0.487, -1.158], [-0.048, 0.255, -2.256], [0.974, 0.689, -3.068], [2.378, 0.406, -2.736], [3.419, 0.762, -3.653], [2.567, -0.379, -1.655], [1.425, -0.856, -0.781], [-1.813, -0.602, 2.088], [-1.347, -1.669, 2.789], [-2.461, -2.273, 3.656], [-0.21, -2.076, 2.635], [-1.584, 3.288, 1.932], [-0.28, 2.229, 2.496], [-1.872, 1.862, 2.979], [-0.716, 1.813, 0.075], [-2.403, 1.386, 0.511], [0.137, -0.083, 1.479], [-1.84, -0.792, -0.722], [-0.717, -1.89, 0.128], [-0.996, 0.616, -2.566], [0.824, 1.232, -4.045], [4.292, 0.071, -3.648], [3.883, 1.752, -3.343], [3.126, 0.914, -4.643], [3.662, -0.764, -1.406], [1.744, -1.377, 0.004], [-2.057, -3.043, 4.282], [-3.219, -2.481, 3.119], [-2.763, -1.33, 4.313]]}